Electron affinities of radicals, computed (gas phase, 298.15 K, machine-learned potential, ±2 kJ/mol):

radical	anion	electron affinity (kJ/mol)
CC(C)C=COP([O])(=O)O	CC(C)C=COP(=O)([O-])O	439
CC=COP([O])(=O)O	CC=COP(=O)([O-])O	444